**Conformers (computed, gas phase, atoms numbered as in the SMILES, hydrogens last, from a machine-learned potential, ±0.004 eV)**

CN(C)Cn1c([Si](C)(C)C)cnc1Nc1ccncn1

conformer: shape | ΔE (eV)
1: C1-N2-C4-N5 170°; N2-C4-N5-C6 130°; N5-C6-Si7-C8 -179°; N12-C13-N14-C15 8°; C13-N14-C15-C16 7°; hydrogen bond N14-H···N2 2.11 Å | 0.000
2: C1-N2-C4-N5 -63°; N2-C4-N5-C6 -68°; N5-C6-Si7-C8 -165°; N12-C13-N14-C15 -7°; C13-N14-C15-C16 -7° | 0.129
3: C1-N2-C4-N5 -173°; N2-C4-N5-C6 53°; N5-C6-Si7-C8 -84°; N12-C13-N14-C15 105°; C13-N14-C15-C16 13° | 0.131

CN(C)Nc1cccc(F)c1[C@](C)(Cl)C[C@@H](N)[Si](C)(C)C

1: C1-N2-N4-C5 84°; N2-N4-C5-C6 17°; C9-C11-C12-C13 -6°; C11-C12-C15-C16 -73°; C12-C15-C16-N17 58° | 0.000
2: C1-N2-N4-C5 84°; N2-N4-C5-C6 21°; C9-C11-C12-C13 -12°; C11-C12-C15-C16 178°; C12-C15-C16-N17 93° | 0.051
3: C1-N2-N4-C5 152°; N2-N4-C5-C6 -20°; C9-C11-C12-C13 -109°; C11-C12-C15-C16 58°; C12-C15-C16-N17 82° | 0.126
4: C1-N2-N4-C5 155°; N2-N4-C5-C6 -19°; C9-C11-C12-C13 -120°; C11-C12-C15-C16 180°; C12-C15-C16-N17 91° | 0.137
5: C1-N2-N4-C5 85°; N2-N4-C5-C6 18°; C9-C11-C12-C13 -59°; C11-C12-C15-C16 41°; C12-C15-C16-N17 58° | 0.160

CN(C)Nc1nc(F)oc1C(C)(C)C

1: C1-N2-N4-C5 -165°; N2-N4-C5-N6 -117°; O9-C10-C11-C12 -155° | 0.000
2: C1-N2-N4-C5 83°; N2-N4-C5-N6 75°; O9-C10-C11-C12 -72° | 0.146

CN(C)c1[nH]c2c(c1C(=O)OC(N)=O)[C@H](S)C[C@](C)([N+](=O)[O-])C2

1: C1-N2-C4-N5 -108°; C7-C8-C9-O10 163°; C8-C9-O11-C12 168°; C9-O11-C12-N13 0°; O11-C12-N13-H31 178°; hydrogen bond N13-H···O10 1.89 Å | 0.000
2: C1-N2-C4-N5 -110°; C7-C8-C9-O10 158°; C8-C9-O11-C12 166°; C9-O11-C12-N13 7°; O11-C12-N13-H31 2°; hydrogen bond N13-H···O10 1.89 Å | 0.025
3: C1-N2-C4-N5 -109°; C7-C8-C9-O10 -11°; C8-C9-O11-C12 178°; C9-O11-C12-N13 12°; O11-C12-N13-H31 -177°; hydrogen bond N13-H···O10 1.87 Å | 0.061
4: C1-N2-C4-N5 134°; C7-C8-C9-O10 -19°; C8-C9-O11-C12 174°; C9-O11-C12-N13 19°; O11-C12-N13-H31 -175°; hydrogen bond N13-H···O10 1.88 Å | 0.079
5: C1-N2-C4-N5 -113°; C7-C8-C9-O10 166°; C8-C9-O11-C12 -165°; C9-O11-C12-N13 -140°; O11-C12-N13-H31 -8° | 0.163

CN(C)c1[nH]c2c(c1C(=O)OC(N)=O)[C@H](S)C[C@@](C)([N+](=O)[O-])C2

1: C1-N2-C4-N5 13°; C7-C8-C9-O10 179°; C8-C9-O11-C12 170°; C9-O11-C12-N13 24°; O11-C12-N13-H31 -173°; hydrogen bond N13-H···O10 1.89 Å | 0.000
2: C1-N2-C4-N5 -106°; C7-C8-C9-O10 152°; C8-C9-O11-C12 177°; C9-O11-C12-N13 -96°; O11-C12-N13-H31 178° | 0.093
3: C1-N2-C4-N5 -111°; C7-C8-C9-O10 163°; C8-C9-O11-C12 161°; C9-O11-C12-N13 116°; O11-C12-N13-H31 -12° | 0.102
4: C1-N2-C4-N5 -110°; C7-C8-C9-O10 -12°; C8-C9-O11-C12 177°; C9-O11-C12-N13 10°; O11-C12-N13-H31 -177°; hydrogen bond N13-H···O10 1.87 Å | 0.136
5: C1-N2-C4-N5 -11°; C7-C8-C9-O10 -20°; C8-C9-O11-C12 174°; C9-O11-C12-N13 20°; O11-C12-N13-H31 -175°; hydrogen bond N13-H···O10 1.88 Å | 0.187

CN(C)c1[nH]cc(CF)c1NS(=O)(=O)c1ccnc(SCNN)c1

1: C1-N2-C4-N5 -64°; C6-C7-C8-F9 79°; C7-C10-N11-S12 70°; C10-N11-S12-O13 163°; N11-S12-C15-C16 -84° | 0.000
2: C1-N2-C4-N5 88°; C6-C7-C8-F9 -78°; C7-C10-N11-S12 -94°; C10-N11-S12-O13 -149°; N11-S12-C15-C16 -99° | 0.161
3: C1-N2-C4-N5 -94°; C6-C7-C8-F9 30°; C7-C10-N11-S12 -77°; C10-N11-S12-O13 -172°; N11-S12-C15-C16 -97° | 0.168
4: C1-N2-C4-N5 -150°; C6-C7-C8-F9 -94°; C7-C10-N11-S12 -101°; C10-N11-S12-O13 -56°; N11-S12-C15-C16 97° | 0.179